**Computed electron affinities of radicals (isolated molecules, 298.15 K, from a machine-learned potential, ±2 kJ/mol)**

radical,anion,electron affinity (kJ/mol)
[CH2]C(=O)CC=CC(=O)O,[CH2-]C(=O)CC=CC(=O)O,218.7
CC(=O)[CH]C=CC(=O)O,CC(=O)[CH-]C=CC(=O)O,249.6
CC(=O)CC=CC([O])=O,CC(=O)CC=CC(=O)[O-],362.7
[CH2]C(=O)CC=CC1CC1,[CH2-]C(=O)CC=CC1CC1,185.6
CC(=O)[CH]C=CC1CC1,CC(=O)[CH-]C=CC1CC1,166.6
[CH2]C(=O)CC=CC1CO1,[CH2-]C(=O)CC=CC1CO1,206.5
CC(=O)[CH]C=CC1CO1,CC(=O)[CH-]C=CC1CO1,200.4
[CH2]C(=O)CC=CCC(C)=O,[CH2-]C(=O)CC=CCC(C)=O,220.7
CC(=O)[CH]C=CCC(C)=O,CC(=O)[CH-]C=CCC(C)=O,196.8
[CH2]C(=O)CC=CCCO,[CH2-]C(=O)CC=CCCO,235.0
CC(=O)[CH]C=CCCO,CC(=O)[CH-]C=CCCO,197.4
CC(=O)CC=CCC[O],CC(=O)CC=CCC[O-],225.5
[CH2]C(=O)CC=CCO,[CH2-]C(=O)CC=CCO,239.6
CC(=O)[CH]C=CCO,CC(=O)[CH-]C=CCO,201.4
CC(=O)CC=CC[O],CC(=O)CC=CC[O-],215.1